Heats of reaction, computed (gas phase, 298.15 K, ±0.8 kcal/mol)

| reaction | type | heat of reaction (kcal/mol) | ΔG (kcal/mol) | log10 K |
| --- | --- | --- | --- | --- |
| CCC1CC2CCCC1C2 + C (methane) → CC (ethane) + CC1CC2CCCC1C2 | exchange of groups with methane | 2.7 | 1.8 | -1.3 |
| CCC1CC2CCCC1C2 + ClCl (chlorine) → CCC1CC2CCCC1(Cl)C2 + Cl (hydrogen chloride) | chlorination of a saturated carbon | -33.6 | -32.9 | 24.1 |
| CCC1CC2CCCC1C2 + ClCl (chlorine) → ClCCC1CC2CCCC1C2 + Cl (hydrogen chloride) | chlorination of a saturated carbon | -29.2 | -28.7 | 21.0 |
| COC(=O)C1CC2CCCC1C2 + ClCl (chlorine) → COC(=O)C1C2CCCC(C2)C1Cl + Cl (hydrogen chloride) | chlorination of a saturated carbon | -30.4 | -29.7 | 21.8 |
| COC(=O)C1CC2CCCC1C2 + C (methane) → CC1CC2CCCC1C2 + COC=O (methyl formate) | exchange of groups with methane | 10.3 | 8.5 | -6.2 |
| COC(=O)C1CC2CCCC1C2 + O (water) → CO (methanol) + O=C(O)C1CC2CCCC1C2 | hydrolysis of the C(=O)-O bond | 4.9 | 3.7 | -2.7 |
| COC(=O)C1CC2CCCC1C2 + ClCl (chlorine) → COC(=O)C1CC2CC1CCC2Cl + Cl (hydrogen chloride) | chlorination of a saturated carbon | -32.8 | -32.2 | 23.6 |
| Cc1ccc(C2CC3CCCC2C3)cc1 + ClCl (chlorine) → Cc1ccc(C2CC3CCCC2C3)c(Cl)c1 + Cl (hydrogen chloride) | chlorination of the aromatic ring | -30.2 | -29.4 | 21.6 |
| Cc1ccc(C2CC3CCCC2C3)cc1 + ClCl (chlorine) → Cc1ccc(C2CC3CC(Cl)CC2C3)cc1 + Cl (hydrogen chloride) | chlorination of a saturated carbon | -32.1 | -31.5 | 23.1 |
| Cc1ccc(C2CC3CCCC2C3)cc1 + ClCl (chlorine) → Cc1ccc(C2CC3CCCC2C3)cc1Cl + Cl (hydrogen chloride) | chlorination of the aromatic ring | -30.8 | -29.6 | 21.7 |
| Cc1ccc(C2CC3CCCC2C3)cc1 + O[N+](=O)[O-] (nitric acid) → Cc1ccc(C2CC3CCCC2C3)c([N+](=O)[O-])c1 + O (water) | nitration of the aromatic ring with nitric acid | -28.9 | -27.1 | 19.9 |
| Cc1ccc(C2CC3CCCC2C3)cc1 + O[N+](=O)[O-] (nitric acid) → Cc1ccc(C2CC3CCCC2C3)cc1[N+](=O)[O-] + O (water) | nitration of the aromatic ring with nitric acid | -29.7 | -27.3 | 20.0 |
| Cc1ccc(C2CC3CCCC2C3)cc1 + ClCl (chlorine) → Cc1ccc(C2CC3CC2CCC3Cl)cc1 + Cl (hydrogen chloride) | chlorination of a saturated carbon | -33.0 | -32.3 | 23.7 |